**Calculated reaction energies (gas phase, 298.15 K, ±4 kJ/mol)**

reaction	reaction enthalpy (kJ/mol)
N#CCC(Cc1ccccc1)c1ccccc1 + nitric acid, O[N+](=O)[O-] ⇌ N#CCC(Cc1ccccc1)c1ccccc1[N+](=O)[O-] + water, O	-115
N#CCC(Cc1ccccc1)c1ccccc1 + nitric acid, O[N+](=O)[O-] ⇌ N#CCC(Cc1cccc([N+](=O)[O-])c1)c1ccccc1 + water, O	-129
N#CCC(Cc1ccccc1)c1ccccc1 + water, O ⇌ NC(=O)CC(Cc1ccccc1)c1ccccc1	-71
N#CCC(Cc1ccccc1)c1ccccc1 + chlorine, ClCl ⇌ N#CCC(c1ccccc1)C(Cl)c1ccccc1 + hydrogen chloride, Cl	-121
N#CCC(S)c1ccccc1 + methane, C ⇌ CCC#N + SCc1ccccc1	14
N#CCC(S)c1ccccc1 + chlorine, ClCl ⇌ N#CC(Cl)C(S)c1ccccc1 + hydrogen chloride, Cl	-100
N#CCC(S)c1ccccc1 + water, O ⇌ NC(=O)CC(S)c1ccccc1	-77
N#CCC(S)c1ccccc1 + nitric acid, O[N+](=O)[O-] ⇌ N#CCC(S)c1ccc([N+](=O)[O-])cc1 + water, O	-123
N#Cc1ccc(C(C#N)c2ccccc2)cc1 + methane, C ⇌ acetonitrile, CC#N + N#Cc1ccc(Cc2ccccc2)cc1	-4
N#Cc1ccc(C(C#N)c2ccccc2)cc1 + chlorine, ClCl ⇌ N#Cc1ccc(C(C#N)c2ccccc2)cc1Cl + hydrogen chloride, Cl	-113
N#Cc1ccc(C(C#N)c2ccccc2)cc1 + water, O ⇌ N#CC(c1ccccc1)c1ccc(C(N)=O)cc1	-76
N#Cc1ccc(C(C#N)c2ccccc2)cc1 + water, O ⇌ N#Cc1ccc(C(C(N)=O)c2ccccc2)cc1	-80